# Conformers (calculated, gas phase, atoms numbered as in the SMILES, hydrogens last, machine-learned potential, ±0.1 kcal/mol)

## FC(F)(F)N1CCO[C@H](S)C1

conformer: shape | relative energy (kcal/mol)
1: F1-C2-N5-C6 -64°; O8-C9-S10-H17 -91°; C2 on N5 equatorial; S10 on C9 axial | 0.00
2: F1-C2-N5-C6 176°; O8-C9-S10-H17 72°; C2 on N5 equatorial; S10 on C9 axial | 0.60
3: F1-C2-N5-C6 64°; O8-C9-S10-H17 69°; C2 on N5 equatorial; S10 on C9 equatorial | 1.51
4: F1-C2-N5-C6 64°; O8-C9-S10-H17 167°; C2 on N5 equatorial; S10 on C9 equatorial | 2.70
5: F1-C2-N5-C6 173°; O8-C9-S10-H17 -67°; C2 on N5 axial; S10 on C9 equatorial | 2.76

## FC(F)(F)N1CCO[C@H](c2ccccc2)C1

1: F1-C2-N5-C6 52°; O8-C9-C10-C11 152°; C2 on N5 axial; C10 on C9 equatorial | 0.00
2: F1-C2-N5-C6 -67°; O8-C9-C10-C11 -126°; C2 on N5 axial; C10 on C9 equatorial | 2.03
3: F1-C2-N5-C6 -70°; O8-C9-C10-C11 -34° | 4.18
4: F1-C2-N5-C6 177°; O8-C9-C10-C11 28° | 6.00

## F[C@H]1CN(C(F)(F)F)CCO1

1: C3-N4-C5-F6 64°; F1 on C2 equatorial; C5 on N4 equatorial | 0.00
2: C3-N4-C5-F6 174°; F1 on C2 equatorial; C5 on N4 axial | 2.04
3: C3-N4-C5-F6 63° | 2.26
4: C3-N4-C5-F6 55° | 2.80

## F[C@H]1CN(Cc2ccccc2)CCO1

1: C3-N4-C5-C6 172°; N4-C5-C6-C7 -57°; F1 on C2 axial; C5 on N4 equatorial | 0.00
2: C3-N4-C5-C6 -171°; N4-C5-C6-C7 53°; F1 on C2 equatorial; C5 on N4 equatorial | 1.62
3: C3-N4-C5-C6 -62°; N4-C5-C6-C7 -61°; F1 on C2 axial; C5 on N4 axial | 2.14
4: C3-N4-C5-C6 -64°; N4-C5-C6-C7 -52° | 5.26
5: C3-N4-C5-C6 -169°; N4-C5-C6-C7 -124° | 5.34

## FN1CCO[C@H](Cc2ccccc2)C1

1: O5-C6-C7-C8 -70°; C6-C7-C8-C9 -107°; F1 on N2 axial; C7 on C6 equatorial | 0.00
2: O5-C6-C7-C8 170°; C6-C7-C8-C9 -79°; F1 on N2 axial; C7 on C6 axial | 2.10
3: O5-C6-C7-C8 62°; C6-C7-C8-C9 -89°; F1 on N2 axial; C7 on C6 axial | 3.31
4: O5-C6-C7-C8 -72°; C6-C7-C8-C9 -105° | 6.21
5: O5-C6-C7-C8 -71°; C6-C7-C8-C9 -104° | 6.24

## FN1CCO[C@H](S)C1

1: O5-C6-S7-H14 73°; F1 on N2 equatorial; S7 on C6 axial | 0.00
2: O5-C6-S7-H14 70°; F1 on N2 axial; S7 on C6 equatorial | 1.24
3: O5-C6-S7-H14 73°; F1 on N2 axial; S7 on C6 axial | 1.58
4: O5-C6-S7-H14 -91°; F1 on N2 axial; S7 on C6 axial | 1.84
5: O5-C6-S7-H14 173°; F1 on N2 axial; S7 on C6 equatorial | 2.71